# Bond lengths and angles of C[Si](C)(C)[C@H]1CCC[C@@H]2CS[C@H](OCc3ncns3)C[C@@H]21 (computed, gas phase, atoms numbered as in the SMILES, hydrogens last)

bond: length (Å)
C1-Si2: 1.871
Si2-C3: 1.871
Si2-C4: 1.873
Si2-C5: 1.890
C5-C6: 1.536
C6-C7: 1.534
C7-C8: 1.532
C8-C9: 1.525
C9-C10: 1.529
C10-S11: 1.806
S11-C12: 1.821
C12-O13: 1.419
O13-C14: 1.411
C14-C15: 1.498
C15:N16: 1.307
N16:C17: 1.366
C17:N18: 1.312
N18:S19: 1.650
C12-C20: 1.519
C20-C21: 1.526
C21-C5: 1.545
C21-C9: 1.552
S19:C15: 1.714

angle: value (degrees)
C1-Si2-C3: 109.7
C1-Si2-C4: 108.1
C1-Si2-C5: 108.7
C3-Si2-C4: 108.4
C3-Si2-C5: 108.8
C4-Si2-C5: 113.2
Si2-C5-C6: 109.8
Si2-C5-C21: 113.4
C6-C5-C21: 109.7
C5-C6-C7: 111.6
C6-C7-C8: 111.2
C7-C8-C9: 111.2
C8-C9-C10: 109.9
C8-C9-C21: 110.1